Computed bonds broken and formed (gas phase, 298.15 K, bond dissociation enthalpies in kJ/mol, from a machine-learned potential, ±1.9 kJ/mol)

C=CC1CC1N + OO → C=CO + NC1CC1O
Broken: C-C in C=CC1CC1N 462.9, O-O in OO 209.5
Formed: C-O in C=CO 458.8, C-O in NC1CC1O 435.9
ΔH = 672.4 - 894.7 = -222.3 kJ/mol